Tautomers, calculated (gas phase, 298.15 K, ±0.02 eV)

{"tautomer_a": "CC(=O)OCOC(O)=C(O)F", "tautomer_b": "CC(=O)OCOC(=O)C(O)F", "delta_h_a_to_b_ev": -1.296, "delta_g_a_to_b_ev": -1.298}
{"tautomer_a": "C=C(O)OCOC(O)C(=O)F", "tautomer_b": "CC(=O)OCOC(=O)C(O)F", "delta_h_a_to_b_ev": -1.292, "delta_g_a_to_b_ev": -1.319}
{"tautomer_a": "CC(=O)OCOC(O)C(=O)F", "tautomer_b": "CC(=O)OCOC(=O)C(O)F", "delta_h_a_to_b_ev": -0.236, "delta_g_a_to_b_ev": -0.247}
{"tautomer_a": "C=C(O)OCOC(=O)C(O)F", "tautomer_b": "CC(=O)OCOC(=O)C(O)F", "delta_h_a_to_b_ev": -1.158, "delta_g_a_to_b_ev": -1.186}
{"tautomer_a": "CC(=O)OCOC(O)=C(O)O", "tautomer_b": "CC(=O)OCOC(=O)C(O)O", "delta_h_a_to_b_ev": -1.105, "delta_g_a_to_b_ev": -1.102}
{"tautomer_a": "CC(=O)OCOC(O)C(=O)O", "tautomer_b": "CC(=O)OCOC(=O)C(O)O", "delta_h_a_to_b_ev": 0.084, "delta_g_a_to_b_ev": 0.021}
{"tautomer_a": "C=C(O)OCOC(O)=C(O)O", "tautomer_b": "CC(=O)OCOC(=O)C(O)O", "delta_h_a_to_b_ev": -2.151, "delta_g_a_to_b_ev": -2.177}
{"tautomer_a": "C=C(O)OCOC(=O)C(O)O", "tautomer_b": "CC(=O)OCOC(=O)C(O)O", "delta_h_a_to_b_ev": -1.107, "delta_g_a_to_b_ev": -1.131}
{"tautomer_a": "C=C(O)OC(=O)C(O)OCOC(C)=O", "tautomer_b": "CC(=O)OCOC(=O)C(O)OC(C)=O", "delta_h_a_to_b_ev": -1.203, "delta_g_a_to_b_ev": -1.258}
{"tautomer_a": "C=C(O)OCOC(=O)C(O)OC(C)=O", "tautomer_b": "CC(=O)OCOC(=O)C(O)OC(C)=O", "delta_h_a_to_b_ev": -1.129, "delta_g_a_to_b_ev": -1.154}
{"tautomer_a": "C=C(O)OC(O)=C(O)OCOC(C)=O", "tautomer_b": "CC(=O)OCOC(=O)C(O)OC(C)=O", "delta_h_a_to_b_ev": -2.354, "delta_g_a_to_b_ev": -2.362}
{"tautomer_a": "C=C(O)OC(O)C(=O)OCOC(C)=O", "tautomer_b": "CC(=O)OCOC(=O)C(O)OC(C)=O", "delta_h_a_to_b_ev": -1.151, "delta_g_a_to_b_ev": -1.160}
{"tautomer_a": "CC(=O)OCOC(O)=C(O)S(C)(=O)=O", "tautomer_b": "CC(=O)OCOC(=O)C(O)S(C)(=O)=O", "delta_h_a_to_b_ev": -0.768, "delta_g_a_to_b_ev": -0.794}
{"tautomer_a": "C=C(O)OCOC(O)=C(O)S(C)(=O)=O", "tautomer_b": "CC(=O)OCOC(=O)C(O)S(C)(=O)=O", "delta_h_a_to_b_ev": -1.840, "delta_g_a_to_b_ev": -1.911}
{"tautomer_a": "C=C(O)OCOC(O)C(=O)S(C)(=O)=O", "tautomer_b": "CC(=O)OCOC(=O)C(O)S(C)(=O)=O", "delta_h_a_to_b_ev": -1.896, "delta_g_a_to_b_ev": -1.972}
{"tautomer_a": "CC(=O)OCOC(O)C(=O)S(C)(=O)=O", "tautomer_b": "CC(=O)OCOC(=O)C(O)S(C)(=O)=O", "delta_h_a_to_b_ev": -0.813, "delta_g_a_to_b_ev": -0.796}
{"tautomer_a": "CC(C)(C)C(O)C(=O)OC=C(N)O", "tautomer_b": "CC(C)(C)C(O)C(=O)OCC(N)=O", "delta_h_a_to_b_ev": -1.048, "delta_g_a_to_b_ev": -1.055}
{"tautomer_a": "CC(C)(C)C(=O)C(O)OC=C(N)O", "tautomer_b": "CC(C)(C)C(O)C(=O)OCC(N)=O", "delta_h_a_to_b_ev": -1.681, "delta_g_a_to_b_ev": -1.701}
{"tautomer_a": "CC(C)(C)C(O)=C(O)OCC(=N)O", "tautomer_b": "CC(C)(C)C(O)C(=O)OCC(N)=O", "delta_h_a_to_b_ev": -1.714, "delta_g_a_to_b_ev": -1.737}
{"tautomer_a": "CC(C)(C)C(=O)C(O)OCC(N)=O", "tautomer_b": "CC(C)(C)C(O)C(=O)OCC(N)=O", "delta_h_a_to_b_ev": -0.566, "delta_g_a_to_b_ev": -0.561}
{"tautomer_a": "CC(C)(C)C(O)=C(O)OCCO", "tautomer_b": "CC(C)(C)C(O)C(=O)OCCO", "delta_h_a_to_b_ev": -1.226, "delta_g_a_to_b_ev": -1.229}
{"tautomer_a": "CC(C)(C)C(=O)C(O)OCCO", "tautomer_b": "CC(C)(C)C(O)C(=O)OCCO", "delta_h_a_to_b_ev": -0.580, "delta_g_a_to_b_ev": -0.598}